## Bonds broken and formed, calculated (isolated molecules, 298.15 K, bond dissociation enthalpies in kJ/mol, ±2 kJ/mol)

N#CCCO[N+](=O)[O-] + C → CCCO[N+](=O)[O-] + C#N
Broken: C-C in N#CCCO[N+](=O)[O-] 497.4, C-H in C 438.0
Formed: C-C in CCCO[N+](=O)[O-] 380.0, C-H in C#N 528.3
ΔH = 935.4 - 908.3 = 27.1 kJ/mol